## Isomers (computed, isolated molecules, 298.15 K)

### C7H11F3O2 (±2 kJ/mol)

isomer: ΔH relative to the lowest isomer listed (kJ/mol)
CC(C)[C@H](O)C(=O)CC(F)(F)F: 0.0
C=CCC[C@H](O)[C@@H](O)C(F)(F)F: 74.4
CC(C)(C)[C@H]1O[C@@H]1OC(F)(F)F: 91.0
COC[C@H]1CC[C@@H]1OC(F)(F)F: 123.9

### C5H6N4O2 (±0.9 kJ/mol)

OCc1nncc(/C=N/O)n1: 0.0
OCc1nncc(/C=N\O)n1: 11.3

### C11H10O4 (±3 kJ/mol)

O=C(O)[C@H]1COC(=O)[C@@H]1c1ccccc1: 0.0
Cc1ccc(C(=O)C(=O)CC(=O)O)cc1: 43.2

### C2H4O (±0.7 kJ/mol)

acetaldehyde (CC=O): 0.0
vinyl alcohol (C=CO): 40.7
ethylene oxide (C1CO1): 113.9

### C14H23N3O4S2 (±4 kJ/mol)

CN[C@H]1CC[C@@](C)(Nc2ccon2)[C@@]1(SCC(C)=O)S(C)(=O)=O: 0.0
CC(C)[C@H]1c2nonc2CC[C@@H]1S[C@H]1CC[C@H](S(=O)(=O)CO)N1: 37.3

### C18H21N3S (±1.3 kJ/mol)

C(=C\[C@H]1CCCCS1)/c1cc(CNc2ccccc2)cnn1: 0.0
C(=C/[C@H]1CCCCS1)/c1cc(CNc2ccccc2)cnn1: 4.8

### C10H10O2S (±1 kJ/mol)

C=C[C@H](C=O)S/C=C\c1ccco1: 0.0
C=C[C@H](C=O)S/C=C/c1ccco1: 0.2

### C13H16N2 (±1 kJ/mol)

[N-]=[N+]=C[C@H]1CCC[C@@H](c2ccccc2)C1: 0.0
[N-]=[N+]=C[C@H]1CCC[C@H](c2ccccc2)C1: 0.5